Geometry of COC(=O)/C=C/C=C\C(F)F, C7H8F2O2 (calculated, gas phase, Å, at the energy minimum):

Rotational constants (GHz): 3.233, 0.338, 0.324

19
COC(=O)/C=C/C=C\C(F)F C7H8F2O2
H 3.993 -0.411 0.565
C -1.822 -0.265 -0.291
C 1.923 -0.621 0.240
H 2.013 -1.699 0.178
C 3.109 1.570 0.572
F 3.619 1.907 1.789
H -4.706 -1.583 -0.799
C -4.082 -0.710 -0.654
H 2.163 2.089 0.452
F 3.974 2.056 -0.359
H -4.133 -0.051 -1.517
C -0.482 -0.867 -0.136
O -2.751 -1.212 -0.492
C 0.585 -0.086 0.079
O -2.067 0.916 -0.245
H 0.415 0.982 0.132
H -4.387 -0.160 0.232
H -0.405 -1.943 -0.202
C 3.039 0.089 0.457